Calculated positions (Å), relaxed molecules. Atoms in the order of the SMILES, hydrogens last

## N[C@H](O)COP(=O)(O)O

Angles: N1–C2–O3 109°, N1–C2–C4 110°, O3–C2–C4 111°, C2–C4–O5 110°, C4–O5–P6 118°, O5–P6–O7 112°, O5–P6–O8 105°, O5–P6–O9 103°, O7–P6–O8 118°, O7–P6–O9 116°, O8–P6–O9 101°

atom  x (Å)  y (Å)  z (Å)
N1    -0.43  -1.39  -0.87
C2    -1.47  -0.45  -0.46
O3    -1.74  0.42   -1.52
C4    -1.02  0.31   0.78
O5    0.10   1.14   0.47
P6    1.57   0.51   0.58
O7    1.66   -0.48  1.64
O8    1.92   0.07   -0.88
O9    2.48   1.78   0.73
H10   -0.77  -1.91  -1.68
H11   -0.24  -2.06  -0.13
H12   -2.42  -0.94  -0.24
H13   -1.00  1.03   -1.59
H14   -0.77  -0.37  1.59
H15   -1.82  0.98   1.09
H16   1.21   -0.55  -1.15
H17   2.75   1.91   1.64

## C=C[C@H](N/C=C/COC)B(O)O

Angles: C1–C2–C3 124°, C2–C3–N4 114°, C2–C3–B10 114°, N4–C3–B10 111°, C3–N4–C5 120°, N4–C5–C6 127°, C5–C6–C7 122°, C6–C7–O8 109°, C7–O8–C9 111°, C3–B10–O11 122°, C3–B10–O12 120°, O11–B10–O12 118°

atom  x (Å)  y (Å)  z (Å)
C1    -3.29  1.48   0.24
C2    -2.00  1.16   0.10
C3    -0.91  1.65   1.01
N4    0.34   1.97   0.33
C5    1.04   0.97   -0.33
C6    0.88   -0.35  -0.20
C7    1.77   -1.32  -0.90
O8    1.01   -2.06  -1.84
C9    1.79   -3.07  -2.43
B10   -0.65  0.72   2.29
O11   -1.61  -0.09  2.79
O12   0.53   0.80   2.96
H13   -3.61  2.17   1.01
H14   -4.05  1.07   -0.41
H15   -1.70  0.47   -0.68
H16   -1.26  2.59   1.46
H17   0.31   2.83   -0.19
H18   1.83   1.35   -0.97
H19   0.09   -0.78  0.40
H20   2.59   -0.79  -1.40
H21   2.22   -2.02  -0.18
H22   2.65   -2.65  -2.97
H23   2.15   -3.78  -1.68
H24   1.15   -3.60  -3.14
H25   -2.40  -0.08  2.24
H26   1.14   1.36   2.48

## Nc1ccc(C[C@H]([SiH3])Cl)cc1

Angles: N1–C2–C3 120°, N1–C2–C11 121°, C3–C2–C11 118°, C2–C3–C4 120°, C3–C4–C5 122°, C4–C5–C6 121°, C4–C5–C10 118°, C6–C5–C10 122°, C5–C6–C7 111°, C6–C7–Si8 115°, C6–C7–Cl9 109°, Si8–C7–Cl9 107°, C5–C10–C11 121°, C2–C11–C10 121°

atom  x (Å)  y (Å)  z (Å)
N1    0.05   -1.49  -3.56
C2    0.30   -0.87  -2.34
C3    0.96   -1.56  -1.32
C4    1.16   -0.96  -0.08
C5    0.70   0.33   0.19
C6    0.87   0.94   1.55
C7    -0.14  0.35   2.54
Si8   -1.95  0.65   2.11
Cl9   0.14   1.09   4.17
C10   0.04   1.01   -0.84
C11   -0.16  0.42   -2.08
H12   -0.07  -0.85  -4.33
H13   0.70   -2.22  -3.80
H14   1.33   -2.56  -1.50
H15   1.68   -1.51  0.69
H16   1.88   0.77   1.93
H17   0.72   2.02   1.49
H18   0.05   -0.71  2.67
H19   -2.34  -0.13  0.92
H20   -2.14  2.09   1.86
H21   -2.78  0.22   3.26
H22   -0.32  2.01   -0.66
H23   -0.68  0.97   -2.86